Reaction thermochemistry (calculated, isolated molecules, 298.15 K, machine-learned potential, ±0.04 eV):

reaction: reaction enthalpy (eV), ΔG (eV), log10 K
CC(C)(C)c1cc(S)ccn1 + ClCl (chlorine) → CC(C)(C)c1cc(S)c(Cl)cn1 + Cl (hydrogen chloride): -1.255, -1.226, 20.7
CSc1cc(Cc2ccccc2)[nH]n1 + O[N+](=O)[O-] (nitric acid) → CSc1cc(Cc2ccccc2[N+](=O)[O-])[nH]n1 + O (water): -1.280, -1.184, 20.0
CNC1COC(Oc2cnon2)C1C(C)=O + C (methane) → CC=O (acetaldehyde) + CNC1COC(Oc2cnon2)C1C: 0.419, 0.307, -5.2